## Bond dissociation enthalpy by substituent (calculated, gas phase, 298.15 K, from a machine-learned potential, ±0.5 kcal/mol)

{"substituent": "vinyl", "molecule": "C=CCOS(=O)(=O)O", "product": "[CH2]C=C + [O]S(=O)(=O)O", "bond_dissociation_enthalpy_kcal_per_mol": 75.3}
{"substituent": "cyano", "molecule": "N#CCOS(=O)(=O)O", "product": "[CH2]C#N + [O]S(=O)(=O)O", "bond_dissociation_enthalpy_kcal_per_mol": 75.6}
{"substituent": "4-cyanophenyl", "molecule": "N#Cc1ccc(COS(=O)(=O)O)cc1", "product": "[CH2]c1ccc(C#N)cc1 + [O]S(=O)(=O)O", "bond_dissociation_enthalpy_kcal_per_mol": 75.6}
{"substituent": "2-thienyl", "molecule": "O=S(=O)(O)OCc1cccs1", "product": "[O]S(=O)(=O)O + [CH2]c1cccs1", "bond_dissociation_enthalpy_kcal_per_mol": 75.7}
{"substituent": "propynyl", "molecule": "CC#CCOS(=O)(=O)O", "product": "[CH2]C#CC + [O]S(=O)(=O)O", "bond_dissociation_enthalpy_kcal_per_mol": 76.7}
{"substituent": "4-(trifluoromethyl)phenyl", "molecule": "O=S(=O)(O)OCc1ccc(C(F)(F)F)cc1", "product": "[O]S(=O)(=O)O + [CH2]c1ccc(C(F)(F)F)cc1", "bond_dissociation_enthalpy_kcal_per_mol": 76.7}
{"substituent": "4-pyridyl", "molecule": "O=S(=O)(O)OCc1ccncc1", "product": "[O]S(=O)(=O)O + [CH2]c1ccncc1", "bond_dissociation_enthalpy_kcal_per_mol": 77.1}
{"substituent": "isopropenyl", "molecule": "C=C(C)COS(=O)(=O)O", "product": "[CH2]C(=C)C + [O]S(=O)(=O)O", "bond_dissociation_enthalpy_kcal_per_mol": 77.8}
{"substituent": "4-fluorophenyl", "molecule": "O=S(=O)(O)OCc1ccc(F)cc1", "product": "[O]S(=O)(=O)O + [CH2]c1ccc(F)cc1", "bond_dissociation_enthalpy_kcal_per_mol": 78.1}
{"substituent": "4-methylphenyl", "molecule": "Cc1ccc(COS(=O)(=O)O)cc1", "product": "[CH2]c1ccc(C)cc1 + [O]S(=O)(=O)O", "bond_dissociation_enthalpy_kcal_per_mol": 78.9}
{"substituent": "4-methoxyphenyl", "molecule": "COc1ccc(COS(=O)(=O)O)cc1", "product": "[CH2]c1ccc(OC)cc1 + [O]S(=O)(=O)O", "bond_dissociation_enthalpy_kcal_per_mol": 79.0}
{"substituent": "4-aminophenyl", "molecule": "Nc1ccc(COS(=O)(=O)O)cc1", "product": "[CH2]c1ccc(N)cc1 + [O]S(=O)(=O)O", "bond_dissociation_enthalpy_kcal_per_mol": 79.2}
{"substituent": "formyl", "molecule": "O=CCOS(=O)(=O)O", "product": "[CH2]C=O + [O]S(=O)(=O)O", "bond_dissociation_enthalpy_kcal_per_mol": 83.3}
{"substituent": "silyl", "molecule": "O=S(=O)(O)OC[SiH3]", "product": "[O]S(=O)(=O)O + [CH2][SiH3]", "bond_dissociation_enthalpy_kcal_per_mol": 83.5}
{"substituent": "mercapto", "molecule": "O=S(=O)(O)OCS", "product": "[O]S(=O)(=O)O + [CH2]S", "bond_dissociation_enthalpy_kcal_per_mol": 83.9}
{"substituent": "dimethylphosphino", "molecule": "CP(C)COS(=O)(=O)O", "product": "[CH2]P(C)C + [O]S(=O)(=O)O", "bond_dissociation_enthalpy_kcal_per_mol": 84.2}
{"substituent": "methylthio", "molecule": "CSCOS(=O)(=O)O", "product": "[CH2]SC + [O]S(=O)(=O)O", "bond_dissociation_enthalpy_kcal_per_mol": 84.3}
{"substituent": "trimethylsilyl", "molecule": "C[Si](C)(C)COS(=O)(=O)O", "product": "[CH2][Si](C)(C)C + [O]S(=O)(=O)O", "bond_dissociation_enthalpy_kcal_per_mol": 85.8}
{"substituent": "carboxy", "molecule": "O=C(O)COS(=O)(=O)O", "product": "[CH2]C(=O)O + [O]S(=O)(=O)O", "bond_dissociation_enthalpy_kcal_per_mol": 86.3}
{"substituent": "acetyl", "molecule": "CC(=O)COS(=O)(=O)O", "product": "[CH2]C(C)=O + [O]S(=O)(=O)O", "bond_dissociation_enthalpy_kcal_per_mol": 86.4}
{"substituent": "trifluoromethyl", "molecule": "O=S(=O)(O)OCC(F)(F)F", "product": "[O]S(=O)(=O)O + [CH2]C(F)(F)F", "bond_dissociation_enthalpy_kcal_per_mol": 86.6}
{"substituent": "nitro", "molecule": "O=[N+]([O-])COS(=O)(=O)O", "product": "[CH2][N+](=O)[O-] + [O]S(=O)(=O)O", "bond_dissociation_enthalpy_kcal_per_mol": 88.2}
{"substituent": "cyclopropyl", "molecule": "O=S(=O)(O)OCC1CC1", "product": "[O]S(=O)(=O)O + [CH2]C1CC1", "bond_dissociation_enthalpy_kcal_per_mol": 88.5}
{"substituent": "carbamoyl", "molecule": "NC(=O)COS(=O)(=O)O", "product": "[CH2]C(N)=O + [O]S(=O)(=O)O", "bond_dissociation_enthalpy_kcal_per_mol": 89.5}
{"substituent": "cyclobutyl", "molecule": "O=S(=O)(O)OCC1CCC1", "product": "[O]S(=O)(=O)O + [CH2]C1CCC1", "bond_dissociation_enthalpy_kcal_per_mol": 90.4}
{"substituent": "cyanomethyl", "molecule": "N#CCCOS(=O)(=O)O", "product": "[CH2]CC#N + [O]S(=O)(=O)O", "bond_dissociation_enthalpy_kcal_per_mol": 90.4}
{"substituent": "amino", "molecule": "NCOS(=O)(=O)O", "product": "[CH2]N + [O]S(=O)(=O)O", "bond_dissociation_enthalpy_kcal_per_mol": 90.7}
{"substituent": "fluoromethyl", "molecule": "O=S(=O)(O)OCCF", "product": "[O]S(=O)(=O)O + [CH2]CF", "bond_dissociation_enthalpy_kcal_per_mol": 90.7}
{"substituent": "methyl", "molecule": "CCOS(=O)(=O)O", "product": "[CH2]C + [O]S(=O)(=O)O", "bond_dissociation_enthalpy_kcal_per_mol": 91.0}
{"substituent": "allyl", "molecule": "C=CCCOS(=O)(=O)O", "product": "[CH2]CC=C + [O]S(=O)(=O)O", "bond_dissociation_enthalpy_kcal_per_mol": 91.3}
{"substituent": "ethyl", "molecule": "CCCOS(=O)(=O)O", "product": "[CH2]CC + [O]S(=O)(=O)O", "bond_dissociation_enthalpy_kcal_per_mol": 91.4}
{"substituent": "phenoxy", "molecule": "O=S(=O)(O)OCOc1ccccc1", "product": "[O]S(=O)(=O)O + [CH2]Oc1ccccc1", "bond_dissociation_enthalpy_kcal_per_mol": 92.3}
{"substituent": "methoxy", "molecule": "COCOS(=O)(=O)O", "product": "[CH2]OC + [O]S(=O)(=O)O", "bond_dissociation_enthalpy_kcal_per_mol": 93.1}
{"substituent": "carboxymethyl", "molecule": "O=C(O)CCOS(=O)(=O)O", "product": "[CH2]CC(=O)O + [O]S(=O)(=O)O", "bond_dissociation_enthalpy_kcal_per_mol": 93.3}
{"substituent": "benzyl", "molecule": "O=S(=O)(O)OCCc1ccccc1", "product": "[O]S(=O)(=O)O + [CH2]Cc1ccccc1", "bond_dissociation_enthalpy_kcal_per_mol": 93.3}
{"substituent": "hydroxy", "molecule": "O=S(=O)(O)OCO", "product": "[O]S(=O)(=O)O + [CH2]O", "bond_dissociation_enthalpy_kcal_per_mol": 93.6}
{"substituent": "fluoro", "molecule": "O=S(=O)(O)OCF", "product": "[O]S(=O)(=O)O + [CH2]F", "bond_dissociation_enthalpy_kcal_per_mol": 94.4}
{"substituent": "methylsulfinyl", "molecule": "CS(=O)COS(=O)(=O)O", "product": "[CH2]S(C)=O + [O]S(=O)(=O)O", "bond_dissociation_enthalpy_kcal_per_mol": 94.7}
{"substituent": "hydroxymethyl", "molecule": "O=S(=O)(O)OCCO", "product": "[O]S(=O)(=O)O + [CH2]CO", "bond_dissociation_enthalpy_kcal_per_mol": 95.0}
{"substituent": "aminomethyl", "molecule": "NCCOS(=O)(=O)O", "product": "[CH2]CN + [O]S(=O)(=O)O", "bond_dissociation_enthalpy_kcal_per_mol": 99.1}

{"substituent": "dimethylamino", "molecule": "CN(C)c1nc2ccc(Br)cc2[nH]1", "product": "CN(C)c1nc2ccc(Br)[c]c2[nH]1 + [H]", "bond_dissociation_enthalpy_kcal_per_mol": 114.5}
{"substituent": "isopropyl", "molecule": "CC(C)c1nc2ccc(Br)cc2[nH]1", "product": "CC(C)c1nc2ccc(Br)[c]c2[nH]1 + [H]", "bond_dissociation_enthalpy_kcal_per_mol": 114.5}
{"substituent": "tert-butyl", "molecule": "CC(C)(C)c1nc2ccc(Br)cc2[nH]1", "product": "CC(C)(C)c1nc2ccc(Br)[c]c2[nH]1 + [H]", "bond_dissociation_enthalpy_kcal_per_mol": 114.5}
{"substituent": "cyclopropyl", "molecule": "Brc1ccc2nc(C3CC3)[nH]c2c1", "product": "Brc1[c]c2[nH]c(C3CC3)nc2cc1 + [H]", "bond_dissociation_enthalpy_kcal_per_mol": 114.5}
{"substituent": "ethyl", "molecule": "CCc1nc2ccc(Br)cc2[nH]1", "product": "CCc1nc2ccc(Br)[c]c2[nH]1 + [H]", "bond_dissociation_enthalpy_kcal_per_mol": 114.5}
{"substituent": "methyl", "molecule": "Cc1nc2ccc(Br)cc2[nH]1", "product": "Cc1nc2ccc(Br)[c]c2[nH]1 + [H]", "bond_dissociation_enthalpy_kcal_per_mol": 114.6}
{"substituent": "amino", "molecule": "Nc1nc2ccc(Br)cc2[nH]1", "product": "Nc1nc2ccc(Br)[c]c2[nH]1 + [H]", "bond_dissociation_enthalpy_kcal_per_mol": 114.6}
{"substituent": "aminomethyl", "molecule": "NCc1nc2ccc(Br)cc2[nH]1", "product": "NCc1nc2ccc(Br)[c]c2[nH]1 + [H]", "bond_dissociation_enthalpy_kcal_per_mol": 114.6}
{"substituent": "benzyl", "molecule": "Brc1ccc2nc(Cc3ccccc3)[nH]c2c1", "product": "Brc1[c]c2[nH]c(Cc3ccccc3)nc2cc1 + [H]", "bond_dissociation_enthalpy_kcal_per_mol": 114.6}
{"substituent": "hydroxymethyl", "molecule": "OCc1nc2ccc(Br)cc2[nH]1", "product": "OCc1nc2ccc(Br)[c]c2[nH]1 + [H]", "bond_dissociation_enthalpy_kcal_per_mol": 114.6}
{"substituent": "H", "molecule": "Brc1ccc2nc[nH]c2c1", "product": "Brc1[c]c2[nH]cnc2cc1 + [H]", "bond_dissociation_enthalpy_kcal_per_mol": 114.6}
{"substituent": "phenyl", "molecule": "Brc1ccc2nc(-c3ccccc3)[nH]c2c1", "product": "Brc1[c]c2[nH]c(-c3ccccc3)nc2cc1 + [H]", "bond_dissociation_enthalpy_kcal_per_mol": 114.6}
{"substituent": "vinyl", "molecule": "C=Cc1nc2ccc(Br)cc2[nH]1", "product": "C=Cc1nc2ccc(Br)[c]c2[nH]1 + [H]", "bond_dissociation_enthalpy_kcal_per_mol": 114.7}
{"substituent": "methylthio", "molecule": "CSc1nc2ccc(Br)cc2[nH]1", "product": "CSc1nc2ccc(Br)[c]c2[nH]1 + [H]", "bond_dissociation_enthalpy_kcal_per_mol": 114.8}
{"substituent": "methoxy", "molecule": "COc1nc2ccc(Br)cc2[nH]1", "product": "COc1nc2ccc(Br)[c]c2[nH]1 + [H]", "bond_dissociation_enthalpy_kcal_per_mol": 114.8}
{"substituent": "mercapto", "molecule": "Sc1nc2ccc(Br)cc2[nH]1", "product": "Sc1nc2ccc(Br)[c]c2[nH]1 + [H]", "bond_dissociation_enthalpy_kcal_per_mol": 114.9}
{"substituent": "ethynyl", "molecule": "C#Cc1nc2ccc(Br)cc2[nH]1", "product": "C#Cc1nc2ccc(Br)[c]c2[nH]1 + [H]", "bond_dissociation_enthalpy_kcal_per_mol": 114.9}
{"substituent": "hydroxy", "molecule": "Oc1nc2ccc(Br)cc2[nH]1", "product": "Oc1nc2ccc(Br)[c]c2[nH]1 + [H]", "bond_dissociation_enthalpy_kcal_per_mol": 114.9}
{"substituent": "acetamido", "molecule": "CC(=O)Nc1nc2ccc(Br)cc2[nH]1", "product": "CC(=O)Nc1nc2ccc(Br)[c]c2[nH]1 + [H]", "bond_dissociation_enthalpy_kcal_per_mol": 115.0}
{"substituent": "acetoxy", "molecule": "CC(=O)Oc1nc2ccc(Br)cc2[nH]1", "product": "CC(=O)Oc1nc2ccc(Br)[c]c2[nH]1 + [H]", "bond_dissociation_enthalpy_kcal_per_mol": 115.0}
{"substituent": "methoxycarbonyl", "molecule": "COC(=O)c1nc2ccc(Br)cc2[nH]1", "product": "COC(=O)c1nc2ccc(Br)[c]c2[nH]1 + [H]", "bond_dissociation_enthalpy_kcal_per_mol": 115.0}
{"substituent": "bromo", "molecule": "Brc1ccc2nc(Br)[nH]c2c1", "product": "Brc1[c]c2[nH]c(Br)nc2cc1 + [H]", "bond_dissociation_enthalpy_kcal_per_mol": 115.0}
{"substituent": "chloro", "molecule": "Clc1nc2ccc(Br)cc2[nH]1", "product": "Clc1nc2ccc(Br)[c]c2[nH]1 + [H]", "bond_dissociation_enthalpy_kcal_per_mol": 115.0}
{"substituent": "fluoro", "molecule": "Fc1nc2ccc(Br)cc2[nH]1", "product": "Fc1nc2ccc(Br)[c]c2[nH]1 + [H]", "bond_dissociation_enthalpy_kcal_per_mol": 115.1}
{"substituent": "acetyl", "molecule": "CC(=O)c1nc2ccc(Br)cc2[nH]1", "product": "CC(=O)c1nc2ccc(Br)[c]c2[nH]1 + [H]", "bond_dissociation_enthalpy_kcal_per_mol": 115.1}
{"substituent": "trifluoromethyl", "molecule": "FC(F)(F)c1nc2ccc(Br)cc2[nH]1", "product": "FC(F)(F)c1nc2ccc(Br)[c]c2[nH]1 + [H]", "bond_dissociation_enthalpy_kcal_per_mol": 115.1}
{"substituent": "carbamoyl", "molecule": "NC(=O)c1nc2ccc(Br)cc2[nH]1", "product": "NC(=O)c1nc2ccc(Br)[c]c2[nH]1 + [H]", "bond_dissociation_enthalpy_kcal_per_mol": 115.2}
{"substituent": "formyl", "molecule": "O=Cc1nc2ccc(Br)cc2[nH]1", "product": "O=Cc1nc2ccc(Br)[c]c2[nH]1 + [H]", "bond_dissociation_enthalpy_kcal_per_mol": 115.2}
{"substituent": "cyano", "molecule": "N#Cc1nc2ccc(Br)cc2[nH]1", "product": "N#Cc1nc2ccc(Br)[c]c2[nH]1 + [H]", "bond_dissociation_enthalpy_kcal_per_mol": 115.3}
{"substituent": "methylsulfonyl", "molecule": "CS(=O)(=O)c1nc2ccc(Br)cc2[nH]1", "product": "CS(=O)(=O)c1nc2ccc(Br)[c]c2[nH]1 + [H]", "bond_dissociation_enthalpy_kcal_per_mol": 115.3}
{"substituent": "carboxy", "molecule": "O=C(O)c1nc2ccc(Br)cc2[nH]1", "product": "O=C(O)c1nc2ccc(Br)[c]c2[nH]1 + [H]", "bond_dissociation_enthalpy_kcal_per_mol": 115.4}
{"substituent": "nitro", "molecule": "O=[N+]([O-])c1nc2ccc(Br)cc2[nH]1", "product": "O=[N+]([O-])c1nc2ccc(Br)[c]c2[nH]1 + [H]", "bond_dissociation_enthalpy_kcal_per_mol": 115.5}

{"substituent": "dimethylamino", "molecule": "Cc1cc2cccc(N(C)C)c2[nH]1", "product": "Cc1cc2c[c]cc(N(C)C)c2[nH]1 + [H]", "bond_dissociation_enthalpy_kcal_per_mol": 112.5}
{"substituent": "methoxy", "molecule": "COc1cccc2cc(C)[nH]c12", "product": "COc1c[c]cc2cc(C)[nH]c12 + [H]", "bond_dissociation_enthalpy_kcal_per_mol": 112.7}
{"substituent": "isopropyl", "molecule": "Cc1cc2cccc(C(C)C)c2[nH]1", "product": "Cc1cc2c[c]cc(C(C)C)c2[nH]1 + [H]", "bond_dissociation_enthalpy_kcal_per_mol": 112.7}
{"substituent": "amino", "molecule": "Cc1cc2cccc(N)c2[nH]1", "product": "Cc1cc2c[c]cc(N)c2[nH]1 + [H]", "bond_dissociation_enthalpy_kcal_per_mol": 112.8}
{"substituent": "tert-butyl", "molecule": "Cc1cc2cccc(C(C)(C)C)c2[nH]1", "product": "Cc1cc2c[c]cc(C(C)(C)C)c2[nH]1 + [H]", "bond_dissociation_enthalpy_kcal_per_mol": 112.8}
{"substituent": "cyclopropyl", "molecule": "Cc1cc2cccc(C3CC3)c2[nH]1", "product": "Cc1cc2c[c]cc(C3CC3)c2[nH]1 + [H]", "bond_dissociation_enthalpy_kcal_per_mol": 112.8}
{"substituent": "ethyl", "molecule": "CCc1cccc2cc(C)[nH]c12", "product": "CCc1c[c]cc2cc(C)[nH]c12 + [H]", "bond_dissociation_enthalpy_kcal_per_mol": 112.8}
{"substituent": "benzyl", "molecule": "Cc1cc2cccc(Cc3ccccc3)c2[nH]1", "product": "Cc1cc2c[c]cc(Cc3ccccc3)c2[nH]1 + [H]", "bond_dissociation_enthalpy_kcal_per_mol": 112.9}
{"substituent": "aminomethyl", "molecule": "Cc1cc2cccc(CN)c2[nH]1", "product": "Cc1cc2c[c]cc(CN)c2[nH]1 + [H]", "bond_dissociation_enthalpy_kcal_per_mol": 112.9}
{"substituent": "methylthio", "molecule": "CSc1cccc2cc(C)[nH]c12", "product": "CSc1c[c]cc2cc(C)[nH]c12 + [H]", "bond_dissociation_enthalpy_kcal_per_mol": 112.9}
{"substituent": "phenyl", "molecule": "Cc1cc2cccc(-c3ccccc3)c2[nH]1", "product": "Cc1cc2c[c]cc(-c3ccccc3)c2[nH]1 + [H]", "bond_dissociation_enthalpy_kcal_per_mol": 112.9}
{"substituent": "hydroxy", "molecule": "Cc1cc2cccc(O)c2[nH]1", "product": "Cc1cc2c[c]cc(O)c2[nH]1 + [H]", "bond_dissociation_enthalpy_kcal_per_mol": 112.9}
{"substituent": "H", "molecule": "Cc1cc2ccccc2[nH]1", "product": "Cc1cc2c[c]ccc2[nH]1 + [H]", "bond_dissociation_enthalpy_kcal_per_mol": 113.0}
{"substituent": "hydroxymethyl", "molecule": "Cc1cc2cccc(CO)c2[nH]1", "product": "Cc1cc2c[c]cc(CO)c2[nH]1 + [H]", "bond_dissociation_enthalpy_kcal_per_mol": 113.0}
{"substituent": "mercapto", "molecule": "Cc1cc2cccc(S)c2[nH]1", "product": "Cc1cc2c[c]cc(S)c2[nH]1 + [H]", "bond_dissociation_enthalpy_kcal_per_mol": 113.0}
{"substituent": "vinyl", "molecule": "C=Cc1cccc2cc(C)[nH]c12", "product": "C=Cc1c[c]cc2cc(C)[nH]c12 + [H]", "bond_dissociation_enthalpy_kcal_per_mol": 113.0}
{"substituent": "bromo", "molecule": "Cc1cc2cccc(Br)c2[nH]1", "product": "Cc1cc2c[c]cc(Br)c2[nH]1 + [H]", "bond_dissociation_enthalpy_kcal_per_mol": 113.1}
{"substituent": "chloro", "molecule": "Cc1cc2cccc(Cl)c2[nH]1", "product": "Cc1cc2c[c]cc(Cl)c2[nH]1 + [H]", "bond_dissociation_enthalpy_kcal_per_mol": 113.1}
{"substituent": "ethynyl", "molecule": "C#Cc1cccc2cc(C)[nH]c12", "product": "C#Cc1c[c]cc2cc(C)[nH]c12 + [H]", "bond_dissociation_enthalpy_kcal_per_mol": 113.2}
{"substituent": "carbamoyl", "molecule": "Cc1cc2cccc(C(N)=O)c2[nH]1", "product": "Cc1cc2c[c]cc(C(N)=O)c2[nH]1 + [H]", "bond_dissociation_enthalpy_kcal_per_mol": 113.2}
{"substituent": "acetyl", "molecule": "CC(=O)c1cccc2cc(C)[nH]c12", "product": "CC(=O)c1c[c]cc2cc(C)[nH]c12 + [H]", "bond_dissociation_enthalpy_kcal_per_mol": 113.2}
{"substituent": "fluoro", "molecule": "Cc1cc2cccc(F)c2[nH]1", "product": "Cc1cc2c[c]cc(F)c2[nH]1 + [H]", "bond_dissociation_enthalpy_kcal_per_mol": 113.2}
{"substituent": "methoxycarbonyl", "molecule": "COC(=O)c1cccc2cc(C)[nH]c12", "product": "COC(=O)c1c[c]cc2cc(C)[nH]c12 + [H]", "bond_dissociation_enthalpy_kcal_per_mol": 113.3}
{"substituent": "acetamido", "molecule": "CC(=O)Nc1cccc2cc(C)[nH]c12", "product": "CC(=O)Nc1c[c]cc2cc(C)[nH]c12 + [H]", "bond_dissociation_enthalpy_kcal_per_mol": 113.3}
{"substituent": "acetoxy", "molecule": "CC(=O)Oc1cccc2cc(C)[nH]c12", "product": "CC(=O)Oc1c[c]cc2cc(C)[nH]c12 + [H]", "bond_dissociation_enthalpy_kcal_per_mol": 113.3}
{"substituent": "carboxy", "molecule": "Cc1cc2cccc(C(=O)O)c2[nH]1", "product": "Cc1cc2c[c]cc(C(=O)O)c2[nH]1 + [H]", "bond_dissociation_enthalpy_kcal_per_mol": 113.4}
{"substituent": "formyl", "molecule": "Cc1cc2cccc(C=O)c2[nH]1", "product": "Cc1cc2c[c]cc(C=O)c2[nH]1 + [H]", "bond_dissociation_enthalpy_kcal_per_mol": 113.4}
{"substituent": "methylsulfonyl", "molecule": "Cc1cc2cccc(S(C)(=O)=O)c2[nH]1", "product": "Cc1cc2c[c]cc(S(C)(=O)=O)c2[nH]1 + [H]", "bond_dissociation_enthalpy_kcal_per_mol": 113.5}
{"substituent": "cyano", "molecule": "Cc1cc2cccc(C#N)c2[nH]1", "product": "Cc1cc2c[c]cc(C#N)c2[nH]1 + [H]", "bond_dissociation_enthalpy_kcal_per_mol": 113.6}
{"substituent": "trifluoromethyl", "molecule": "Cc1cc2cccc(C(F)(F)F)c2[nH]1", "product": "Cc1cc2c[c]cc(C(F)(F)F)c2[nH]1 + [H]", "bond_dissociation_enthalpy_kcal_per_mol": 113.6}
{"substituent": "nitro", "molecule": "Cc1cc2cccc([N+](=O)[O-])c2[nH]1", "product": "Cc1cc2c[c]cc([N+](=O)[O-])c2[nH]1 + [H]", "bond_dissociation_enthalpy_kcal_per_mol": 113.8}